Conformers, computed (isolated molecules, atoms numbered as in the SMILES, hydrogens last, ±0.4 kJ/mol)

CC(=O)C[C@@H](C=O)/C=C\CO:

conformer  shape                                                                                                                       ΔE (kJ/mol)
1          C1-C2-C4-C5 167°; C2-C4-C5-C6 167°; C4-C5-C6-O7 1°; C4-C5-C8-C9 117°; C8-C9-C10-O11 -6°; hydrogen bond O11-H···O3 1.90 Å    0.00
2          C1-C2-C4-C5 169°; C2-C4-C5-C6 61°; C4-C5-C6-O7 -168°; C4-C5-C8-C9 148°; C8-C9-C10-O11 92°; hydrogen bond O11-H···O7 2.01 Å  10.64
3          C1-C2-C4-C5 -145°; C2-C4-C5-C6 66°; C4-C5-C6-O7 2°; C4-C5-C8-C9 142°; C8-C9-C10-O11 67°                                     12.75
4          C1-C2-C4-C5 163°; C2-C4-C5-C6 163°; C4-C5-C6-O7 -3°; C4-C5-C8-C9 110°; C8-C9-C10-O11 137°                                   14.28

CN(c1cccnc1)c1cnc2cc(CN)c(C(N)=O)cc2c1:

conformer  shape                                                                                                                                    ΔE (kJ/mol)
1          C1-N2-C3-C4 -170°; C1-N2-C9-C10 64°; C13-C14-C15-N16 102°; C14-C15-N16-H35 -57°; C14-C17-C18-N19 33°; hydrogen bond N19-H···N16 1.95 Å   0.00
2          C1-N2-C3-C4 -6°; C1-N2-C9-C10 115°; C13-C14-C15-N16 -102°; C14-C15-N16-H35 174°; C14-C17-C18-N19 -32°; hydrogen bond N19-H···N16 1.94 Å  2.19
3          C1-N2-C3-C4 -12°; C1-N2-C9-C10 127°; C13-C14-C15-N16 102°; C14-C15-N16-H35 -57°; C14-C17-C18-N19 31°; hydrogen bond N19-H···N16 1.94 Å   2.38
4          C1-N2-C3-C4 7°; C1-N2-C9-C10 63°; C13-C14-C15-N16 97°; C14-C15-N16-H35 64°; C14-C17-C18-N19 -142°; hydrogen bond N16-H···O20 2.19 Å      10.13

CC(C)[C@@]1(NC(=O)[C@@H]2CCCNC2)COCO[C@H]1C#N:

conformer  shape                                                                                                                                                     ΔE (kJ/mol)
1          C1-C2-C4-N5 168°; C2-C4-N5-C6 -177°; C4-N5-C6-O7 -4°; N5-C6-C8-C9 -122°; C2 on C4 axial; N5 on C4 equatorial; C19 on C18 equatorial; C6 on C8 equatorial  0.00
2          C1-C2-C4-N5 -63°; C2-C4-N5-C6 -176°; C4-N5-C6-O7 -5°; N5-C6-C8-C9 55°; C2 on C4 axial; N5 on C4 equatorial; C19 on C18 equatorial; C6 on C8 equatorial    8.90
3          C1-C2-C4-N5 165°; C2-C4-N5-C6 96°; C4-N5-C6-O7 10°; N5-C6-C8-C9 -137°; C2 on C4 axial; N5 on C4 equatorial; C19 on C18 equatorial; C6 on C8 equatorial    10.64
4          C1-C2-C4-N5 -53°; C2-C4-N5-C6 93°; C4-N5-C6-O7 7°; N5-C6-C8-C9 58°; C2 on C4 axial; N5 on C4 equatorial; C19 on C18 equatorial; C6 on C8 equatorial       14.18
5          C1-C2-C4-N5 59°; C2-C4-N5-C6 -180°; C4-N5-C6-O7 0°; N5-C6-C8-C9 67°; C2 on C4 axial; N5 on C4 equatorial; C19 on C18 equatorial; C6 on C8 equatorial      16.89

CC(C)[C@@]1(NC(=O)[C@H]2CCCNC2)COCO[C@H]1C#N:

conformer  shape                                                                                                                                                    ΔE (kJ/mol)
1          C1-C2-C4-N5 168°; C2-C4-N5-C6 -178°; C4-N5-C6-O7 -4°; N5-C6-C8-C9 122°; C2 on C4 axial; N5 on C4 equatorial; C19 on C18 equatorial; C6 on C8 equatorial  0.00
2          C1-C2-C4-N5 -61°; C2-C4-N5-C6 91°; C4-N5-C6-O7 -19°; N5-C6-C8-C9 144°; C2 on C4 equatorial; N5 on C4 axial; C19 on C18 axial; C6 on C8 equatorial        0.35
3          C1-C2-C4-N5 -60°; C2-C4-N5-C6 92°; C4-N5-C6-O7 -20°; N5-C6-C8-C9 150°; C2 on C4 equatorial; N5 on C4 axial; C19 on C18 axial; C6 on C8 equatorial        0.44
4          C1-C2-C4-N5 167°; C2-C4-N5-C6 -179°; C4-N5-C6-O7 -2°; N5-C6-C8-C9 8°; C2 on C4 axial; N5 on C4 equatorial; C19 on C18 equatorial; C6 on C8 axial         1.69
5          C1-C2-C4-N5 88°; C2-C4-N5-C6 -81°; C4-N5-C6-O7 15°; N5-C6-C8-C9 112°; C2 on C4 equatorial; N5 on C4 axial; C19 on C18 axial; C6 on C8 equatorial         4.73